# Computed conformers (isolated molecules, atoms numbered as in the SMILES, hydrogens last, from a machine-learned potential, ±0.4 kJ/mol)

## CCc1nccnc1C(=O)Nc1cnnnc1C#N

| conformer | shape | relative energy (kJ/mol) |
| --- | --- | --- |
| 1 | C1-C2-C3-N4 95°; N7-C8-C9-O10 -177°; C8-C9-N11-C12 -179°; C9-N11-C12-C13 -2°; hydrogen bond N11-H···N7 2.04 Å | 0.0 |
| 2 | C1-C2-C3-N4 0°; N7-C8-C9-O10 180°; C8-C9-N11-C12 180°; C9-N11-C12-C13 0°; hydrogen bond N11-H···N7 2.05 Å | 2.5 |
| 3 | C1-C2-C3-N4 100°; N7-C8-C9-O10 169°; C8-C9-N11-C12 177°; C9-N11-C12-C13 -134° | 19.8 |

## CCc1nccnc1/C=C(/Cl)[N+](=O)[O-]

| conformer | shape | relative energy (kJ/mol) |
| --- | --- | --- |
| 1 | C1-C2-C3-N4 -101°; N7-C8-C9-C10 33°; C9-C10-N12-O13 -122° | 0.0 |
| 2 | C1-C2-C3-N4 -89°; N7-C8-C9-C10 -27°; C9-C10-N12-O13 117° | 0.6 |
| 3 | C1-C2-C3-N4 -4°; N7-C8-C9-C10 29°; C9-C10-N12-O13 63° | 2.0 |
| 4 | C1-C2-C3-N4 60°; N7-C8-C9-C10 -126°; C9-C10-N12-O13 39° | 3.4 |

## CCc1nccnc1/C=C(\Cl)[N+](=O)[O-]

| conformer | shape | relative energy (kJ/mol) |
| --- | --- | --- |
| 1 | C1-C2-C3-N4 102°; N7-C8-C9-C10 -27°; C9-C10-N12-O13 179° | 0.0 |
| 2 | C1-C2-C3-N4 91°; N7-C8-C9-C10 25°; C9-C10-N12-O13 -176° | 0.3 |
| 3 | C1-C2-C3-N4 3°; N7-C8-C9-C10 -29°; C9-C10-N12-O13 179° | 2.1 |
| 4 | C1-C2-C3-N4 10°; N7-C8-C9-C10 112°; C9-C10-N12-O13 -4° | 5.9 |

## CCc1nccnc1NC(=O)Nc1nccnc1C(=O)OC

| conformer | shape | relative energy (kJ/mol) |
| --- | --- | --- |
| 1 | C1-C2-C3-N4 98°; N7-C8-N9-C10 119°; C8-N9-C10-O11 13°; N9-C10-N12-C13 8°; C10-N12-C13-N14 0°; hydrogen bond N9-H···N14 1.92 Å; hydrogen bond N12-H···O20 1.87 Å | 0.0 |
| 2 | C1-C2-C3-N4 -100°; N7-C8-N9-C10 8°; C8-N9-C10-O11 -179°; N9-C10-N12-C13 -178°; C10-N12-C13-N14 142°; hydrogen bond N12-H···N7 1.91 Å | 6.0 |
| 3 | C1-C2-C3-N4 95°; N7-C8-N9-C10 34°; C8-N9-C10-O11 0°; N9-C10-N12-C13 -5°; C10-N12-C13-N14 1°; hydrogen bond N9-H···N14 1.86 Å; hydrogen bond N12-H···O20 1.87 Å | 7.3 |
| 4 | C1-C2-C3-N4 98°; N7-C8-N9-C10 2°; C8-N9-C10-O11 -174°; N9-C10-N12-C13 -174°; C10-N12-C13-N14 143°; hydrogen bond N12-H···N7 1.91 Å | 11.1 |
| 5 | C1-C2-C3-N4 -31°; N7-C8-N9-C10 -125°; C8-N9-C10-O11 -10°; N9-C10-N12-C13 -9°; C10-N12-C13-N14 0°; hydrogen bond N9-H···N14 1.92 Å | 12.8 |

## CCc1nccnc1NCN(C)c1cccc2ccccc12

| conformer | shape | relative energy (kJ/mol) |
| --- | --- | --- |
| 1 | C1-C2-C3-N4 -101°; N7-C8-N9-C10 -19°; C8-N9-C10-N11 -92°; N9-C10-N11-C12 67°; C10-N11-C13-C14 107° | 0.0 |
| 2 | C1-C2-C3-N4 2°; N7-C8-N9-C10 14°; C8-N9-C10-N11 -172°; N9-C10-N11-C12 69°; C10-N11-C13-C14 107° | 5.8 |
| 3 | C1-C2-C3-N4 101°; N7-C8-N9-C10 15°; C8-N9-C10-N11 -171°; N9-C10-N11-C12 69°; C10-N11-C13-C14 106° | 6.2 |
| 4 | C1-C2-C3-N4 0°; N7-C8-N9-C10 -10°; C8-N9-C10-N11 174°; N9-C10-N11-C12 68°; C10-N11-C13-C14 111° | 15.0 |
| 5 | C1-C2-C3-N4 -17°; N7-C8-N9-C10 -129°; C8-N9-C10-N11 37°; N9-C10-N11-C12 -171°; C10-N11-C13-C14 45° | 15.8 |

## CCc1ncnc(B(O)O)n1

| conformer | shape | relative energy (kJ/mol) |
| --- | --- | --- |
| 1 | C1-C2-C3-N4 -72°; N6-C7-B8-O9 0°; C7-B8-O9-H18 0°; C7-B8-O10-H19 0° | 0.0 |
| 2 | C1-C2-C3-N4 100°; N6-C7-B8-O9 177°; C7-B8-O9-H18 180°; C7-B8-O10-H19 180° | 39.1 |
| 3 | C1-C2-C3-N4 80°; N6-C7-B8-O9 180°; C7-B8-O9-H18 180°; C7-B8-O10-H19 -180° | 39.2 |